Deprotonation enthalpies, computed (gas phase, 298.15 K, ±0.5 kcal/mol)

Cc1oc(CN)cc1C(N)=O

ion formed: atom, deprotonation enthalpy (kcal/mol)
Cc1oc(CN)cc1C([NH-])=O: N, 354.6
Cc1oc(C[NH-])cc1C(N)=O: N, 385.8

COC(=O)N1CCN(CO)CC1

COC(=O)N1CCN(C[O-])CC1: O, 364.9

ONc1ccn(C(F)(F)F)c1

O[N-]c1ccn(C(F)(F)F)c1: N, 359.2
[O-]Nc1ccn(C(F)(F)F)c1: O, 364.1

CC(=O)CCC(=N)Cc1ccccc1

CC(=O)[CH-]CC(=N)Cc1ccccc1: C, 353.7
[CH2-]C(=O)CCC(=N)Cc1ccccc1: C, 360.0

CC(=O)C=CS

CC(=O)C=C[S-]: S, 331.0

CC(=O)CCSC(C)=O

[CH2-]C(=O)SCCC(C)=O: C, 355.8
CC(=O)[CH-]CSC(C)=O: C, 357.0
[CH2-]C(=O)CCSC(C)=O: C, 362.7

CC(=O)OCOC(=O)NC[N+](=O)[O-]

CC(=O)OCOC(=O)[N-]C[N+](=O)[O-]: N, 338.7
CC(=O)OCOC(=O)N[CH-][N+](=O)[O-]: C, 343.8
[CH2-]C(=O)OCOC(=O)NC[N+](=O)[O-]: C, 358.6

Oc1ccc(Br)o1

[O-]c1ccc(Br)o1: O, 332.2

CCOC1CCCC1S(=O)(=O)Nc1ncsn1

CCOC1CCCC1S(=O)(=O)[N-]c1ncsn1: N, 327.5
CCOC1CCC[C-]1S(=O)(=O)Nc1ncsn1: C, 359.7

CC(=O)CC1CCC=CC1c1ccc(C)cc1

CC(=O)[CH-]C1CCC=CC1c1ccc(C)cc1: C, 360.8
[CH2-]C(=O)CC1CCC=CC1c1ccc(C)cc1: C, 363.4